# Proton affinities (calculated, isolated molecules, 298.15 K, from a machine-learned potential, ±1.8 kJ/mol)

## CCC(C)N(C)C

ion formed	atom	proton affinity (kJ/mol)
CCC(C)[NH+](C)C	N	976

## CCC(C)NC(C)=O

ion formed	atom	proton affinity (kJ/mol)
CCC(C)NC(C)=[OH+]	O	909

## CCC(C)S

ion formed	atom	proton affinity (kJ/mol)
CCC(C)[SH2+]	S	810

## CCC(C)S(C)(=O)=O

ion formed	atom	proton affinity (kJ/mol)
CCC(C)S(C)(=O)=[OH+]	O	825

## CCC(C)S(C)=O

ion formed	atom	proton affinity (kJ/mol)
CCC(C)S(C)=[OH+]	O	906

## CCC(C)SC

ion formed	atom	proton affinity (kJ/mol)
CCC(C)[SH+]C	S	860